Calculated conformers (isolated molecules, atoms numbered as in the SMILES, hydrogens last, from a machine-learned potential, ±0.4 kJ/mol)

**Cl[C@]12CCCC[C@@H]1CC2**

conformer: shape, relative energy (kJ/mol)
- 1: Cl1 on C2 axial; C9 on C2 equatorial; C8 on C7 equatorial, 0.0
- 2: differs in other angles, 17.5

**Cl[C@]12CCCC[C@@H]1CCC2**

- 1: Cl1 on C2 axial; C10 on C2 equatorial; C8 on C7 equatorial, 0.0
- 2: differs in other angles, 25.0

**Cl[C@]12CCCC[C@H]1CCNC2**

- 1: Cl1 on C2 equatorial; C11 on C2 axial; C8 on C7 equatorial; Cl1 on C2 axial; C3 on C2 equatorial; C6 on C7 axial, 0.0
- 2: Cl1 on C2 axial; C11 on C2 equatorial; C8 on C7 axial; Cl1 on C2 equatorial; C3 on C2 axial; C6 on C7 equatorial, 0.5
- 3: differs in other angles, 22.8

**Cl[C@]12CCCC[C@H]1NCC2**

- 1: Cl1 on C2 equatorial; C10 on C2 axial; N8 on C7 equatorial, 0.0
- 2: Cl1 on C2 axial; C10 on C2 equatorial; N8 on C7 axial, 3.2
- 3: Cl1 on C2 equatorial; C10 on C2 axial; N8 on C7 equatorial, 11.8
- 4: differs in other angles, 14.9
- 5: differs in other angles, 19.2

**Cl[C@]12CCCC[C@@H]1NCC2**

- 1: Cl1 on C2 axial; C10 on C2 equatorial; N8 on C7 equatorial, 0.0
- 2: Cl1 on C2 axial; C10 on C2 equatorial; N8 on C7 equatorial, 10.2
- 3: differs in other angles, 24.2